## Isomers, calculated (isolated molecules, 298.15 K)

### C8H17NOS (±0.02 eV)

isomer: relative enthalpy (eV)
CSCC(=O)N(C)CC(C)C: 0.000
C[S@@](=O)C[C@H](CN)C1CCC1: 1.722

### C7H12O2S (±0.009 eV)

CO[C@@H]1CC[C@@H](SC)C1=O: 0.000
CO[C@@H]1CC[C@H](SC)C1=O: 0.039

### C18H35NOSi (±0.013 eV)

C[Si](C)(C)N1CCC[C@@H](C[C@@]23CCCC[C@H]2CCCO3)C1: 0.144
C[Si](C)(C)N1CCC[C@@H](C[C@]23CCCC[C@H]2CCCO3)C1: 0.000
C[Si](C)(C)N1CCC[C@@H](C[C@]23CCCC[C@@H]2CCCO3)C1: 0.242
C[Si](C)(C)N1CCC[C@@H](C[C@@]23CCCC[C@@H]2CCCO3)C1: 0.242

### C10H13F3O2 (±0.011 eV)

C=C[C@@H](C[C@H](C=C)C(C)=O)OC(F)(F)F: 0.000
C=C[C@H](C[C@H](C=C)C(C)=O)OC(F)(F)F: 0.037

### C11H17N5 (±0.011 eV)

C(=N\[C@@H]1CCCNC1)/c1n[nH]c2c1CCN2: 0.000
C(=N/[C@@H]1CCCNC1)/c1n[nH]c2c1CCN2: 0.246

### C7H12N2O3 (±0.01 eV)

O=[N+]([O-])[C@@]12CCCC[C@@H]1OCN2: 0.000
O=[N+]([O-])[C@@]12CCCC[C@H]1OCN2: 0.292